Relaxed molecules, computed positions (Å). Atoms in no particular order

atom x y z
H1 0.25 1.70 -2.24
C2 -0.56 1.41 -1.56
H3 1.14 -5.14 2.75
N4 0.37 1.15 0.75
C5 1.55 -3.19 2.03
C6 1.19 -2.14 1.56
N7 0.84 0.24 1.62
H8 0.25 2.11 1.03
C9 -0.03 0.61 -0.42
H10 2.44 -4.29 3.59
H11 2.72 -4.94 1.98
H12 -1.24 0.79 -2.16
C13 0.76 -0.92 0.96
C14 1.98 -4.46 2.62
C15 -2.22 3.24 -2.24
H16 -3.10 2.60 -2.26
H17 0.03 -1.50 -1.07
O18 -1.03 3.30 -0.18
C19 -1.26 2.71 -1.21
H20 -1.77 3.21 -3.23
C21 0.21 -0.74 -0.33
H22 -2.51 4.25 -1.99

Bonds of each atom but hydrogen, with their lengths:
C2: H1 1.10, C9 1.49, H12 1.10, C19 1.52
N4: N7 1.34, H8 1.01, C9 1.35
C5: C6 1.21, C14 1.46
C6: C5 1.21, C13 1.43
N7: N4 1.34, C13 1.34
C9: C2 1.49, N4 1.35, C21 1.37
C13: C6 1.43, N7 1.34, C21 1.41
C14: H3 1.09, C5 1.46, H10 1.09, H11 1.09
C15: H16 1.09, C19 1.50, H20 1.09, H22 1.08
O18: C19 1.21
C19: C2 1.52, C15 1.50, O18 1.21
C21: C9 1.37, C13 1.41, H17 1.08

Double bond: O18=C19
Triple bond: C5#C6
Aromatic bonds: N4:N7, N4:C9, N7:C13, C9:C21, C13:C21

SMILES: CC#Cc1cc(CC(C)=O)[nH]n1

Atoms in the order of the SMILES: C14, C5, C6, C13, C21, C9, C2, C19, C15, O18, N4, N7

---

atom x y z
H1 1.59 -1.35 2.61
C2 0.42 -1.24 0.89
C3 -1.26 -0.30 -3.50
O4 1.60 1.38 2.91
H5 -0.52 -2.12 -1.44
H6 -1.98 0.12 -4.19
C7 -0.53 -0.60 -0.01
H8 -0.89 -1.23 -3.92
H9 -2.25 0.42 -1.71
H10 -0.94 0.37 0.27
H11 -0.42 0.39 -3.42
H12 2.94 2.54 1.95
H13 2.43 1.11 1.02
C14 -1.89 -0.53 -2.12
H15 0.08 0.34 3.70
H16 -2.76 -1.18 -2.24
C17 0.86 -0.76 2.06
H18 -0.28 1.06 2.13
H19 0.79 -2.20 0.55
C20 2.10 1.90 1.70
C21 0.48 0.53 2.71
C22 -0.93 -1.15 -1.16
H23 1.34 2.50 1.19

Bonds of each atom but hydrogen, with their lengths:
C2: C7 1.46, C17 1.34, H19 1.08
C3: H6 1.08, H8 1.09, H11 1.09, C14 1.53
O4: C20 1.41, C21 1.42
C7: C2 1.46, H10 1.09, C22 1.34
C14: C3 1.53, H9 1.10, H16 1.09, C22 1.49
C17: H1 1.09, C2 1.34, C21 1.49
C20: O4 1.41, H12 1.09, H13 1.09, H23 1.09
C21: O4 1.42, H15 1.08, C17 1.49, H18 1.09
C22: H5 1.09, C7 1.34, C14 1.49

Double bonds: C2=C17, C7=C22

C22=C7 E: C14 and C2 on opposite sides
C2=C17 Z: C7 and C21 on the same side

SMILES: CC/C=C/C=C\COC

Atoms in the order of the SMILES: C3, C14, C22, C7, C2, C17, C21, O4, C20